# Computed bond strengths of CC(C)(C)c1cc([N+](=O)[O-])no1 (isolated molecules, 298.15 K, machine-learned potential, ±0.5 kcal/mol)

| bond | radicals formed | bond dissociation enthalpy (kcal/mol) |
| --- | --- | --- |
| C-H | CC(C)(C)c1[c]c([N+](=O)[O-])no1 + hydrogen atom ([H]) | 123.4 |
| C-C | tert-butyl radical (C[C](C)C) + O=[N+]([O-])c1c[c]on1 | 111.7 |
| C-H | [CH2]C(C)(C)c1cc([N+](=O)[O-])no1 + hydrogen atom ([H]) | 103.3 |
| C-C | methyl radical ([CH3]) + C[C](C)c1cc([N+](=O)[O-])no1 | 75.1 |
| C-N | CC(C)(C)c1c[c]no1 + O=[N+][O-] | 69.4 |